# Computed isomers (isolated molecules, 298.15 K)

## C5H4BN5O2S2 (±0.2 kcal/mol)

isomer,relative enthalpy (kcal/mol)
OB(O/C=C\c1cnsn1)c1nnns1,0.0
OB(O/C=C/c1cnsn1)c1nnns1,0.5

## C10H12N4O (±0.2 kcal/mol)

isomer,relative enthalpy (kcal/mol)
C[C@@H](C#N)Oc1[nH]nnc1/C=C/C1CC1,0.0
C[C@@H](C#N)Oc1[nH]nnc1/C=C\C1CC1,0.5

## C4H2F5N3O (±0.6 kcal/mol)

isomer,relative enthalpy (kcal/mol)
FC(F)n1cnnc1OC(F)(F)F,0.0
FC(F)c1nnc(NC(F)(F)F)o1,0.3
FC(F)c1nn[nH]c1OC(F)(F)F,11.3

## C10H12BrN (±0.2 kcal/mol)

isomer,relative enthalpy (kcal/mol)
C/N=C(\Br)Cc1ccc(C)cc1,0.0
C/N=C(/Br)Cc1ccc(C)cc1,6.3

## C11H23BN2O4 (±0.3 kcal/mol)

isomer,relative enthalpy (kcal/mol)
CC[C@@H]1CCN(B(O)O)[C@]2(O)CCCC[C@]12NO,0.0
CC[C@@H]1CCN(B(O)O)[C@@]2(O)CCCC[C@]12NO,1.8
CC[C@@H]1CCN(B(O)O)[C@@]2(O)CCCC[C@@]12NO,2.1
CC[C@@H]1CCN(B(O)O)[C@]2(O)CCCC[C@@]12NO,3.4

## C10H7N5O3S4 (±0.3 kcal/mol)

isomer,relative enthalpy (kcal/mol)
CS(=O)(=O)c1sc(/C=N/c2nnns2)nc1Sc1ccco1,0.0
CS(=O)(=O)c1sc(/C=N\c2nnns2)nc1Sc1ccco1,3.0